Calculated effects of one substituent (isolated molecules, 298.15 K, ±2 kJ/mol)

**Bond dissociation enthalpy**

| substituent | molecule | product | bond dissociation enthalpy (kJ/mol) |
| --- | --- | --- | --- |
| formyl | O=CCNC(=O)NCO | O=C[CH]NC(=O)NCO + [H] | 331.8 |
| acetyl | CC(=O)CNC(=O)NCO | CC(=O)[CH]NC(=O)NCO + [H] | 338.6 |
| ethynyl | C#CCNC(=O)NCO | C#C[CH]NC(=O)NCO + [H] | 344.9 |
| carbamoyl | NC(=O)CNC(=O)NCO | NC(=O)[CH]NC(=O)NCO + [H] | 354.4 |
| cyano | N#CCNC(=O)NCO | N#C[CH]NC(=O)NCO + [H] | 355.5 |
| phenyl | O=C(NCO)NCc1ccccc1 | O=C(N[CH]c1ccccc1)NCO + [H] | 358.6 |
| nitro | O=C(NCO)NC[N+](=O)[O-] | O=C(N[CH][N+](=O)[O-])NCO + [H] | 369.1 |
| methylthio | CSCNC(=O)NCO | CS[CH]NC(=O)NCO + [H] | 387.3 |
| amino | NCNC(=O)NCO | N[CH]NC(=O)NCO + [H] | 388.0 |
| dimethylamino | CN(C)CNC(=O)NCO | CN(C)[CH]NC(=O)NCO + [H] | 388.7 |
| mercapto | O=C(NCO)NCS | O=C(N[CH]S)NCO + [H] | 389.2 |
| ethyl | CCCNC(=O)NCO | CC[CH]NC(=O)NCO + [H] | 390.1 |
| acetamido | CC(=O)NCNC(=O)NCO | CC(=O)N[CH]NC(=O)NCO + [H] | 391.6 |
| hydroxymethyl | O=C(NCO)NCCO | O=C(N[CH]CO)NCO + [H] | 391.9 |
| isopropyl | CC(C)CNC(=O)NCO | CC(C)[CH]NC(=O)NCO + [H] | 394.9 |
| trifluoromethyl | O=C(NCO)NCC(F)(F)F | O=C(N[CH]C(F)(F)F)NCO + [H] | 397.6 |
| hydroxy | O=C(NCO)NCO | O=C(N[CH]O)NCO + [H] | 398.5 |
| tert-butyl | CC(C)(C)CNC(=O)NCO | CC(C)(C)[CH]NC(=O)NCO + [H] | 398.8 |
| bromo | O=C(NCO)NCBr | O=C(N[CH]Br)NCO + [H] | 405.5 |
| fluoro | O=C(NCO)NCF | O=C(N[CH]F)NCO + [H] | 418.2 |

**Proton affinity**

| substituent | molecule | product | proton affinity (kJ/mol) |
| --- | --- | --- | --- |
| nitro | O=C(NC[N+](=O)[O-])NCC(F)(F)F | O=[N+]([O-])CNC(=[OH+])NCC(F)(F)F | 848.6 |
| trifluoromethyl | O=C(NCC(F)(F)F)NCC(F)(F)F | [OH+]=C(NCC(F)(F)F)NCC(F)(F)F | 854.7 |
| fluoro | O=C(NCF)NCC(F)(F)F | [OH+]=C(NCF)NCC(F)(F)F | 856.8 |
| bromo | O=C(NCBr)NCC(F)(F)F | [OH+]=C(NCBr)NCC(F)(F)F | 860.7 |
| mercapto | O=C(NCS)NCC(F)(F)F | [OH+]=C(NCS)NCC(F)(F)F | 875.3 |
| methylsulfonyl | CS(=O)(=O)CNC(=O)NCC(F)(F)F | CS(=O)(=O)CNC(=[OH+])NCC(F)(F)F | 878.6 |
| H | CNC(=O)NCC(F)(F)F | CNC(=[OH+])NCC(F)(F)F | 879.8 |
| formyl | O=CCNC(=O)NCC(F)(F)F | O=CCNC(=[OH+])NCC(F)(F)F | 884.8 |
| methyl | CCNC(=O)NCC(F)(F)F | CCNC(=[OH+])NCC(F)(F)F | 889.1 |
| methoxy | COCNC(=O)NCC(F)(F)F | COCNC(=[OH+])NCC(F)(F)F | 890.3 |
| carboxy | O=C(O)CNC(=O)NCC(F)(F)F | O=C(O)CNC(=[OH+])NCC(F)(F)F | 891.2 |
| methylthio | CSCNC(=O)NCC(F)(F)F | CSCNC(=[OH+])NCC(F)(F)F | 891.5 |
| isopropyl | CC(C)CNC(=O)NCC(F)(F)F | CC(C)CNC(=[OH+])NCC(F)(F)F | 893.2 |
| vinyl | C=CCNC(=O)NCC(F)(F)F | C=CCNC(=[OH+])NCC(F)(F)F | 895.6 |
| tert-butyl | CC(C)(C)CNC(=O)NCC(F)(F)F | CC(C)(C)CNC(=[OH+])NCC(F)(F)F | 898.7 |
| phenyl | O=C(NCc1ccccc1)NCC(F)(F)F | [OH+]=C(NCc1ccccc1)NCC(F)(F)F | 903.7 |
| cyclopropyl | O=C(NCC1CC1)NCC(F)(F)F | [OH+]=C(NCC1CC1)NCC(F)(F)F | 905.5 |
| methoxycarbonyl | COC(=O)CNC(=O)NCC(F)(F)F | COC(=O)CNC(=[OH+])NCC(F)(F)F | 908.3 |
| benzyl | O=C(NCCc1ccccc1)NCC(F)(F)F | [OH+]=C(NCCc1ccccc1)NCC(F)(F)F | 913.8 |
| amino | NCNC(=O)NCC(F)(F)F | NCNC(=[OH+])NCC(F)(F)F | 920.7 |

| substituent | molecule | product | proton affinity (kJ/mol) |
| --- | --- | --- | --- |
| bromo | NC(=O)CC(=O)Br | NC(=[OH+])CC(=O)Br | 853.9 |
| chloro | NC(=O)CC(=O)Cl | NC(=[OH+])CC(=O)Cl | 853.9 |
| cyanomethyl | N#CCC(=O)CC(N)=O | N#CCC(=O)CC(N)=[OH+] | 867.1 |
| carboxy | NC(=O)CC(=O)C(=O)O | NC(=[OH+])CC(=O)C(=O)O | 870.3 |
| H | NC(=O)CC=O | NC(=[OH+])CC=O | 874.7 |
| hydroxy | NC(=O)CC(=O)O | NC(=[OH+])CC(=O)O | 881.9 |
| fluoromethyl | NC(=O)CC(=O)CF | NC(=[OH+])CC(=O)CF | 883.4 |
| oxiranyl | NC(=O)CC(=O)C1CO1 | NC(=[OH+])CC(=O)C1CO1 | 889.5 |
| ethyl | CCC(=O)CC(N)=O | CCC(=O)CC(N)=[OH+] | 900.1 |
| methoxymethyl | COCC(=O)CC(N)=O | COCC(=O)CC(N)=[OH+] | 908.2 |
| amino | NC(=O)CC(N)=O | NC(=O)CC(N)=[OH+] | 910.2 |
| 2-oxopropyl | CC(=O)CC(=O)CC(N)=O | CC(=O)CC(=O)CC(N)=[OH+] | 914.9 |